# Electron affinities of radicals, computed (isolated molecules, 298.15 K, ±0.6 kcal/mol)

| radical | anion | electron affinity (kcal/mol) |
| --- | --- | --- |
| O=C1CCC(Cc2ccccc2)C[C]1S | O=C1CCC(Cc2ccccc2)C[C-]1S | 39.2 |
| O=C1CCC(Cc2ccccc2)CC1[S] | O=C1CCC(Cc2ccccc2)CC1[S-] | 61.1 |
| O=C1[CH]CC(Cc2ccccc2)CC1[N+](=O)[O-] | O=C1[CH-]CC(Cc2ccccc2)CC1[N+](=O)[O-] | 53.4 |
| O=C1[CH]CC(Cl)CC1 | O=C1[CH-]CC(Cl)CC1 | 42.2 |
| O=C1[CH]CC(Cl)CC1Cc1ccccc1 | O=C1[CH-]CC(Cl)CC1Cc1ccccc1 | 50.6 |
| O=C1CCC(Cl)C[C]1Cc1ccccc1 | O=C1CCC(Cl)C[C-]1Cc1ccccc1 | 48.4 |